# Computed bond strengths (gas phase, 298.15 K, ±0.02 eV)

## O=C1CC(c2cccs2)C(=O)N1

bond	radicals formed	bond dissociation enthalpy (eV)
C-C	O=C1[CH]CC(=O)N1 + [c]1cccs1	4.351
C-H	O=C1[CH]C(c2cccs2)C(=O)N1 + hydrogen atom ([H])	4.122
C-H	O=C1C[C](c2cccs2)C(=O)N1 + hydrogen atom ([H])	3.308
C-H	O=C1CC(c2[c]ccs2)C(=O)N1 + hydrogen atom ([H])	5.021
C-H	O=C1CC(c2c[c]cs2)C(=O)N1 + hydrogen atom ([H])	5.011
C-H	O=C1CC(c2cc[c]s2)C(=O)N1 + hydrogen atom ([H])	5.112
N-H	O=C1CC(c2cccs2)C(=O)[N]1 + hydrogen atom ([H])	5.325

## O=C1CCC(=O)N1

bond	radicals formed	bond dissociation enthalpy (eV)
C-H	O=C1[CH]CC(=O)N1 + hydrogen atom ([H])	4.118
N-H	O=C1CCC(=O)[N]1 + hydrogen atom ([H])	5.342

## O=C1NC(=O)C(Br)C1S

bond	radicals formed	bond dissociation enthalpy (eV)
C-Br	O=C1[CH]C(S)C(=O)N1 + bromine atom ([Br])	2.645
C-S	O=C1[CH]C(Br)C(=O)N1 + sulfanyl radical ([SH])	2.894
N-H	O=C1[N]C(=O)C(Br)C1S + hydrogen atom ([H])	5.325
C-H	O=C1NC(=O)C(S)[C]1Br + hydrogen atom ([H])	3.937
C-H	O=C1NC(=O)C(Br)[C]1S + hydrogen atom ([H])	3.541
S-H	O=C1NC(=O)C(Br)C1[S] + hydrogen atom ([H])	3.844